## Calculated isomers (isolated molecules, 298.15 K)

### C10H14O4 (±0.2 kcal/mol)

{"isomer": "CC(=O)O[C@H]1C[C@H](C(C)=O)CCC1=O", "delta_h_relative_to_the_lowest_isomer_listed_kcal_per_mol": 0.0}
{"isomer": "CC(=O)O[C@H]1C[C@@H](C(C)=O)CCC1=O", "delta_h_relative_to_the_lowest_isomer_listed_kcal_per_mol": 0.8}

### C9H10O2S (±0.2 kcal/mol)

{"isomer": "C[S@](=O)[C@@H]1C=C(c2ccco2)C1", "delta_h_relative_to_the_lowest_isomer_listed_kcal_per_mol": 0.0}
{"isomer": "C[S@](=O)[C@H]1C=C(c2ccco2)C1", "delta_h_relative_to_the_lowest_isomer_listed_kcal_per_mol": 0.3}

### C14H14O3 (±0.3 kcal/mol)

{"isomer": "C=C[C@H](OC/C=C/c1ccco1)c1ccco1", "delta_h_relative_to_the_lowest_isomer_listed_kcal_per_mol": 0.0}
{"isomer": "C=C[C@H](OC/C=C\\c1ccco1)c1ccco1", "delta_h_relative_to_the_lowest_isomer_listed_kcal_per_mol": 1.9}

### C5H8N2O (±0.4 kcal/mol)

{"isomer": "CCc1c[nH]c(O)n1", "delta_h_relative_to_the_lowest_isomer_listed_kcal_per_mol": 0.0}
{"isomer": "CCc1nc(O)c[nH]1", "delta_h_relative_to_the_lowest_isomer_listed_kcal_per_mol": 2.1}
{"isomer": "Cc1nc(CO)c[nH]1", "delta_h_relative_to_the_lowest_isomer_listed_kcal_per_mol": 4.8}
{"isomer": "Cc1c[nH]c(CO)n1", "delta_h_relative_to_the_lowest_isomer_listed_kcal_per_mol": 5.4}
{"isomer": "COc1nc(C)c[nH]1", "delta_h_relative_to_the_lowest_isomer_listed_kcal_per_mol": 10.2}
{"isomer": "COc1c[nH]c(C)n1", "delta_h_relative_to_the_lowest_isomer_listed_kcal_per_mol": 13.6}
{"isomer": "CCc1cc(O)[nH]n1", "delta_h_relative_to_the_lowest_isomer_listed_kcal_per_mol": 17.4}
{"isomer": "Cc1cc(CO)n[nH]1", "delta_h_relative_to_the_lowest_isomer_listed_kcal_per_mol": 17.7}
{"isomer": "Cc1cc(CO)[nH]n1", "delta_h_relative_to_the_lowest_isomer_listed_kcal_per_mol": 18.1}
{"isomer": "CN(C)c1ncco1", "delta_h_relative_to_the_lowest_isomer_listed_kcal_per_mol": 21.9}
{"isomer": "COc1cc(C)[nH]n1", "delta_h_relative_to_the_lowest_isomer_listed_kcal_per_mol": 24.1}
{"isomer": "COc1cc(C)n[nH]1", "delta_h_relative_to_the_lowest_isomer_listed_kcal_per_mol": 26.4}

### C12H9NO2S (±0.3 kcal/mol)

{"isomer": "O=[N+]([O-])c1ccc(/C=C/c2cccs2)cc1", "delta_h_relative_to_the_lowest_isomer_listed_kcal_per_mol": 0.0}
{"isomer": "O=[N+]([O-])c1ccc(/C=C\\c2cccs2)cc1", "delta_h_relative_to_the_lowest_isomer_listed_kcal_per_mol": 3.7}

### C10H13NO2 (±0.6 kcal/mol)

{"isomer": "CC(C)c1cc(O)cc(C(N)=O)c1", "delta_h_relative_to_the_lowest_isomer_listed_kcal_per_mol": 0.0}
{"isomer": "CO/C(CO)=N/Cc1ccccc1", "delta_h_relative_to_the_lowest_isomer_listed_kcal_per_mol": 40.2}
{"isomer": "C=C[C@H](C#N)C[C@@H](C=C)C(=O)OC", "delta_h_relative_to_the_lowest_isomer_listed_kcal_per_mol": 49.3}
{"isomer": "OCC/C(Cc1ccccc1)=N/O", "delta_h_relative_to_the_lowest_isomer_listed_kcal_per_mol": 54.9}